# Enthalpies of isomers of C9H14O2 (calculated, isolated molecules, 298.15 K, ±0.5 kcal/mol)

isomer: ΔH relative to the lowest isomer listed (kcal/mol)
C#CCOC(=O)CC(C)(C)C: 4.0
CC#CCC(=O)OCC(C)C: 0.0